**Enthalpies of homolysis (computed, isolated molecules, 298.15 K, some bonds left out, ±2 kJ/mol)**

CC(C)C1([Si](C)(C)C)CCNC(CO)(C(=O)OCCN)C1

| bond | radicals formed | enthalpy of homolysis (kJ/mol) |
| --- | --- | --- |
| C-C | methyl radical ([CH3]) + C[CH]C1([Si](C)(C)C)CCNC(CO)(C(=O)OCCN)C1 | 332 |
| C-C | isopropyl radical (C[CH]C) + C[Si](C)(C)[C]1CCNC(CO)(C(=O)OCCN)C1 | 314 |
| C-Si | CC(C)C1([Si](C)C)CCNC(CO)(C(=O)OCCN)C1 + methyl radical ([CH3]) | 385 |
| C-O | [CH2]C1(C(=O)OCCN)CC(C(C)C)([Si](C)(C)C)CCN1 + hydroxyl radical ([OH]) | 408 |
| C-C | CC(C)C1([Si](C)(C)C)CCN[C](CO)C1 + NCCO[C]=O | 355 |
| C-O | CC(C)C1([Si](C)(C)C)CCNC([C]=O)(CO)C1 + NCC[O] | 415 |
| C-C | [CH2]OC(=O)C1(CO)CC(C(C)C)([Si](C)(C)C)CCN1 + [CH2]N | 345 |
| C-N | [CH2]COC(=O)C1(CO)CC(C(C)C)([Si](C)(C)C)CCN1 + amino radical ([NH2]) | 359 |
| C-H | [CH2]C(C)C1([Si](C)(C)C)CCNC(CO)(C(=O)OCCN)C1 + hydrogen atom ([H]) | 419 |
| C-H | C[C](C)C1([Si](C)(C)C)CCNC(CO)(C(=O)OCCN)C1 + hydrogen atom ([H]) | 379 |
| C-H | [CH2][Si](C)(C)C1(C(C)C)CCNC(CO)(C(=O)OCCN)C1 + hydrogen atom ([H]) | 423 |
| C-H | CC(C)C1([Si](C)(C)C)[CH]CNC(CO)(C(=O)OCCN)C1 + hydrogen atom ([H]) | 412 |
| N-H | CC(C)C1([Si](C)(C)C)CC[N]C(CO)(C(=O)OCCN)C1 + hydrogen atom ([H]) | 405 |
| C-H | CC(C)C1([Si](C)(C)C)CCNC([CH]O)(C(=O)OCCN)C1 + hydrogen atom ([H]) | 400 |
| O-H | CC(C)C1([Si](C)(C)C)CCNC(C[O])(C(=O)OCCN)C1 + hydrogen atom ([H]) | 455 |
| C-H | CC(C)C1([Si](C)(C)C)CCNC(CO)(C(=O)O[CH]CN)C1 + hydrogen atom ([H]) | 410 |
| C-H | CC(C)C1([Si](C)(C)C)CCNC(CO)(C(=O)OC[CH]N)C1 + hydrogen atom ([H]) | 377 |
| N-H | CC(C)C1([Si](C)(C)C)CCNC(CO)(C(=O)OCC[NH])C1 + hydrogen atom ([H]) | 421 |

CC(C)(C)COCOCF

| bond | radicals formed | enthalpy of homolysis (kJ/mol) |
| --- | --- | --- |
| C-C | methyl radical ([CH3]) + C[C](C)COCOCF | 370 |
| C-C | tert-butyl radical (C[C](C)C) + [CH2]OCOCF | 360 |
| C-O | [CH2]C(C)(C)C + [O]COCF | 363 |
| C-O | CC(C)(C)C[O] + [CH2]OCF | 375 |
| C-O | [CH2]OCC(C)(C)C + [O]CF | 363 |
| C-O | CC(C)(C)COC[O] + [CH2]F | 390 |
| C-F | [CH2]OCOCC(C)(C)C + fluorine atom ([F]) | 486 |
| C-H | [CH2]C(C)(C)COCOCF + hydrogen atom ([H]) | 429 |
| C-H | CC(C)(C)[CH]OCOCF + hydrogen atom ([H]) | 406 |
| C-H | CC(C)(C)CO[CH]OCF + hydrogen atom ([H]) | 411 |
| C-H | CC(C)(C)COCO[CH]F + hydrogen atom ([H]) | 420 |

COC(=O)C1CC(CN)CCC1=O

| bond | radicals formed | enthalpy of homolysis (kJ/mol) |
| --- | --- | --- |
| C-O | methyl radical ([CH3]) + NCC1CCC(=O)C(C([O])=O)C1 | 371 |
| C-O | methoxy radical (C[O]) + NCC1CCC(=O)C([C]=O)C1 | 426 |
| C-C | CO[C]=O + NCC1C[CH]C(=O)CC1 | 350 |
| C-C | COC(=O)C1C[CH]CCC1=O + [CH2]N | 343 |
| C-N | [CH2]C1CCC(=O)C(C(=O)OC)C1 + amino radical ([NH2]) | 361 |
| C-H | [CH2]OC(=O)C1CC(CN)CCC1=O + hydrogen atom ([H]) | 417 |
| C-H | COC(=O)[C]1CC(CN)CCC1=O + hydrogen atom ([H]) | 384 |
| C-H | COC(=O)C1[CH]C(CN)CCC1=O + hydrogen atom ([H]) | 415 |
| C-H | COC(=O)C1C[C](CN)CCC1=O + hydrogen atom ([H]) | 409 |
| C-H | COC(=O)C1CC([CH]N)CCC1=O + hydrogen atom ([H]) | 386 |
| N-H | COC(=O)C1CC(C[NH])CCC1=O + hydrogen atom ([H]) | 415 |
| C-H | COC(=O)C1CC(CN)[CH]CC1=O + hydrogen atom ([H]) | 416 |
| C-H | COC(=O)C1CC(CN)C[CH]C1=O + hydrogen atom ([H]) | 383 |

COC(=O)CCC(=O)NCCl

| bond | radicals formed | enthalpy of homolysis (kJ/mol) |
| --- | --- | --- |
| C-O | methyl radical ([CH3]) + [O]C(=O)CCC(=O)NCCl | 379 |
| C-O | methoxy radical (C[O]) + O=[C]CCC(=O)NCCl | 430 |
| C-C | CO[C]=O + [CH2]CC(=O)NCCl | 405 |
| C-C | [CH2]C(=O)OC + [CH2]C(=O)NCCl | 365 |
| C-C | [CH2]CC(=O)OC + O=[C]NCCl | 385 |
| C-N | COC(=O)CC[C]=O + [NH]CCl | 413 |
| C-N | COC(=O)CCC([NH])=O + [CH2]Cl | 402 |
| C-Cl | [CH2]NC(=O)CCC(=O)OC + chlorine atom ([Cl]) | 330 |
| C-H | [CH2]OC(=O)CCC(=O)NCCl + hydrogen atom ([H]) | 419 |
| C-H | COC(=O)[CH]CC(=O)NCCl + hydrogen atom ([H]) | 393 |
| C-H | COC(=O)C[CH]C(=O)NCCl + hydrogen atom ([H]) | 404 |
| N-H | COC(=O)CCC(=O)[N]CCl + hydrogen atom ([H]) | 461 |
| C-H | COC(=O)CCC(=O)N[CH]Cl + hydrogen atom ([H]) | 399 |

O=C(O)c1cnc(Cc2ccccc2)cn1

| bond | radicals formed | enthalpy of homolysis (kJ/mol) |
| --- | --- | --- |
| C-O | O=[C]c1cnc(Cc2ccccc2)cn1 + hydroxyl radical ([OH]) | 468 |
| C-C | O=[C]O + [c]1cnc(Cc2ccccc2)cn1 | 425 |
| C-C | O=C(O)c1cn[c]cn1 + benzyl radical ([CH2]c1ccccc1) | 374 |
| C-C | [CH2]c1cnc(C(=O)O)cn1 + phenyl radical ([c]1ccccc1) | 382 |
| O-H | [O]C(=O)c1cnc(Cc2ccccc2)cn1 + hydrogen atom ([H]) | 470 |
| C-H | O=C(O)c1[c]nc(Cc2ccccc2)cn1 + hydrogen atom ([H]) | 458 |
| C-H | O=C(O)c1cnc([CH]c2ccccc2)cn1 + hydrogen atom ([H]) | 349 |
| C-H | O=C(O)c1cnc(Cc2[c]cccc2)cn1 + hydrogen atom ([H]) | 471 |
| C-H | O=C(O)c1cnc(Cc2c[c]ccc2)cn1 + hydrogen atom ([H]) | 472 |
| C-H | O=C(O)c1cnc(Cc2cc[c]cc2)cn1 + hydrogen atom ([H]) | 474 |
| C-H | O=C(O)c1cnc(Cc2ccccc2)[c]n1 + hydrogen atom ([H]) | 455 |

Cc1ccc(CC(N)(C#N)OC(F)(F)F)cc1

| bond | radicals formed | enthalpy of homolysis (kJ/mol) |
| --- | --- | --- |
| C-C | methyl radical ([CH3]) + N#CC(N)(Cc1cc[c]cc1)OC(F)(F)F | 434 |
| C-C | Cc1cc[c]cc1 + [CH2]C(N)(C#N)OC(F)(F)F | 448 |
| C-C | [CH2]c1ccc(C)cc1 + N#C[C](N)OC(F)(F)F | 287 |
| C-N | Cc1ccc(C[C](C#N)OC(F)(F)F)cc1 + amino radical ([NH2]) | 346 |
| C-C | Cc1ccc(C[C](N)OC(F)(F)F)cc1 + [C]#N | 451 |
| C-O | Cc1ccc(C[C](N)C#N)cc1 + [O]C(F)(F)F | 339 |
| C-O | Cc1ccc(CC(N)([O])C#N)cc1 + F[C](F)F | 420 |
| C-F | Cc1ccc(CC(N)(C#N)O[C](F)F)cc1 + fluorine atom ([F]) | 530 |
| C-H | [CH2]c1ccc(CC(N)(C#N)OC(F)(F)F)cc1 + hydrogen atom ([H]) | 379 |
| C-H | Cc1[c]cc(CC(N)(C#N)OC(F)(F)F)cc1 + hydrogen atom ([H]) | 472 |
| C-H | Cc1c[c]c(CC(N)(C#N)OC(F)(F)F)cc1 + hydrogen atom ([H]) | 474 |
| C-H | Cc1ccc([CH]C(N)(C#N)OC(F)(F)F)cc1 + hydrogen atom ([H]) | 384 |
| N-H | Cc1ccc(CC([NH])(C#N)OC(F)(F)F)cc1 + hydrogen atom ([H]) | 441 |

O=CC1COCOC1

| bond | radicals formed | enthalpy of homolysis (kJ/mol) |
| --- | --- | --- |
| C-C | formyl radical ([CH]=O) + [CH]1COCOC1 | 348 |
| C-H | O=[C]C1COCOC1 + hydrogen atom ([H]) | 373 |
| C-H | O=C[C]1COCOC1 + hydrogen atom ([H]) | 378 |
| C-H | O=CC1[CH]OCOC1 + hydrogen atom ([H]) | 399 |
| C-H | O=CC1CO[CH]OC1 + hydrogen atom ([H]) | 404 |

C=[N+](C)[O-]

| bond | radicals formed | enthalpy of homolysis (kJ/mol) |
| --- | --- | --- |
| C-H | [CH]=[N+](C)[O-] + hydrogen atom ([H]) | 479 |
| C-H | [CH2][N+](=C)[O-] + hydrogen atom ([H]) | 401 |